# Vibrations, computed (isolated molecules, harmonic)

## N#CCC/N=C/C(F)F, C5H6F2N2

Vibrational wavenumbers, cm⁻¹: 25, 52, 97, 134, 182, 249, 336, 369, 414, 473, 530, 579, 622, 844, 879, 953, 1030, 1073, 1078, 1106, 1140, 1177, 1242, 1265, 1330, 1365, 1380, 1388, 1428, 1472, 1506, 1742, 2301, 3016, 3063, 3076, 3104, 3129, 3136
Zero-point energy: 2.993 eV
Entropy at 298.15 K (vibrations below 60 cm^-1 counted as 60): 402.0 J/(mol K)
Rotational constants (GHz): 2.971, 0.815, 0.667

## N#CCC/N=C\C(F)F, C5H6F2N2

Vibrational wavenumbers, cm⁻¹: 47, 56, 87, 160, 216, 248, 345, 372, 437, 481, 558, 612, 675, 842, 848, 907, 1018, 1041, 1054, 1093, 1137, 1152, 1245, 1263, 1355, 1362, 1381, 1395, 1430, 1472, 1527, 1728, 2296, 3055, 3077, 3109, 3114, 3131, 3141
Zero-point energy: 3.004 eV
Entropy at 298.15 K (vibrations below 60 cm^-1 counted as 60): 397.5 J/(mol K)
Rotational constants (GHz): 2.481, 1.061, 0.895

## CCOc1cncc(NC(=O)c2ccsn2)n1, C10H10N4O2S

Vibrational wavenumbers, cm⁻¹: 31, 44, 58, 68, 85, 104, 131, 178, 211, 220, 258, 274, 276, 317, 376, 450, 483, 487, 494, 606, 614, 652, 665, 676, 690, 752, 754, 767, 806, 821, 832, 868, 884, 887, 916, 922, 936, 966, 1020, 1044, 1078, 1087, 1143, 1167, 1173, 1187, 1222, 1276, 1295, 1305, 1368, 1374, 1398, 1426, 1436, 1469, 1473, 1495, 1508, 1526, 1528, 1581, 1602, 1636, 1753, 3053, 3055, 3099, 3135, 3141, 3199, 3244, 3260, 3261, 3573
Zero-point energy: 5.465 eV
Entropy at 298.15 K (vibrations below 60 cm^-1 counted as 60): 525.9 J/(mol K)
Rotational constants (GHz): 0.804, 0.191, 0.155